## Calculated proton affinity by substituent (isolated molecules, 298.15 K, ±3 kJ/mol)

{"substituent": "nitro", "molecule": "NC(C(=O)O)C(=O)OC[N+](=O)[O-]", "product": "NC(C(=O)O)C(=[OH+])OC[N+](=O)[O-]", "proton_affinity_kj_per_mol": 803}
{"substituent": "cyano", "molecule": "N#CCOC(=O)C(N)C(=O)O", "product": "N#CCOC(=[OH+])C(N)C(=O)O", "proton_affinity_kj_per_mol": 808}
{"substituent": "trifluoromethyl", "molecule": "NC(C(=O)O)C(=O)OCC(F)(F)F", "product": "NC(C(=O)O)C(=[OH+])OCC(F)(F)F", "proton_affinity_kj_per_mol": 818}
{"substituent": "fluoro", "molecule": "NC(C(=O)O)C(=O)OCF", "product": "NC(C(=O)O)C(=[OH+])OCF", "proton_affinity_kj_per_mol": 821}
{"substituent": "bromo", "molecule": "NC(C(=O)O)C(=O)OCBr", "product": "NC(C(=O)O)C(=[OH+])OCBr", "proton_affinity_kj_per_mol": 826}
{"substituent": "chloro", "molecule": "NC(C(=O)O)C(=O)OCCl", "product": "NC(C(=O)O)C(=[OH+])OCCl", "proton_affinity_kj_per_mol": 830}
{"substituent": "methylsulfonyl", "molecule": "CS(=O)(=O)COC(=O)C(N)C(=O)O", "product": "CS(=O)(=O)COC(=[OH+])C(N)C(=O)O", "proton_affinity_kj_per_mol": 834}
{"substituent": "acetyl", "molecule": "CC(=O)COC(=O)C(N)C(=O)O", "product": "CC(=O)COC(=[OH+])C(N)C(=O)O", "proton_affinity_kj_per_mol": 840}
{"substituent": "carboxy", "molecule": "NC(C(=O)O)C(=O)OCC(=O)O", "product": "NC(C(=O)O)C(=[OH+])OCC(=O)O", "proton_affinity_kj_per_mol": 844}
{"substituent": "mercapto", "molecule": "NC(C(=O)O)C(=O)OCS", "product": "NC(C(=O)O)C(=[OH+])OCS", "proton_affinity_kj_per_mol": 846}
{"substituent": "H", "molecule": "COC(=O)C(N)C(=O)O", "product": "COC(=[OH+])C(N)C(=O)O", "proton_affinity_kj_per_mol": 846}
{"substituent": "acetoxy", "molecule": "CC(=O)OCOC(=O)C(N)C(=O)O", "product": "CC(=O)OCOC(=[OH+])C(N)C(=O)O", "proton_affinity_kj_per_mol": 849}
{"substituent": "hydroxy", "molecule": "NC(C(=O)O)C(=O)OCO", "product": "NC(C(=O)O)C(=[OH+])OCO", "proton_affinity_kj_per_mol": 851}
{"substituent": "methoxy", "molecule": "COCOC(=O)C(N)C(=O)O", "product": "COCOC(=[OH+])C(N)C(=O)O", "proton_affinity_kj_per_mol": 859}
{"substituent": "hydroxymethyl", "molecule": "NC(C(=O)O)C(=O)OCCO", "product": "NC(C(=O)O)C(=[OH+])OCCO", "proton_affinity_kj_per_mol": 862}
{"substituent": "methylthio", "molecule": "CSCOC(=O)C(N)C(=O)O", "product": "CSCOC(=[OH+])C(N)C(=O)O", "proton_affinity_kj_per_mol": 865}
{"substituent": "vinyl", "molecule": "C=CCOC(=O)C(N)C(=O)O", "product": "C=CCOC(=[OH+])C(N)C(=O)O", "proton_affinity_kj_per_mol": 866}
{"substituent": "methyl", "molecule": "CCOC(=O)C(N)C(=O)O", "product": "CCOC(=[OH+])C(N)C(=O)O", "proton_affinity_kj_per_mol": 866}
{"substituent": "ethyl", "molecule": "CCCOC(=O)C(N)C(=O)O", "product": "CCCOC(=[OH+])C(N)C(=O)O", "proton_affinity_kj_per_mol": 867}
{"substituent": "isopropyl", "molecule": "CC(C)COC(=O)C(N)C(=O)O", "product": "CC(C)COC(=[OH+])C(N)C(=O)O", "proton_affinity_kj_per_mol": 872}
{"substituent": "tert-butyl", "molecule": "CC(C)(C)COC(=O)C(N)C(=O)O", "product": "CC(C)(C)COC(=[OH+])C(N)C(=O)O", "proton_affinity_kj_per_mol": 873}
{"substituent": "cyclopropyl", "molecule": "NC(C(=O)O)C(=O)OCC1CC1", "product": "NC(C(=O)O)C(=[OH+])OCC1CC1", "proton_affinity_kj_per_mol": 874}
{"substituent": "phenyl", "molecule": "NC(C(=O)O)C(=O)OCc1ccccc1", "product": "NC(C(=O)O)C(=[OH+])OCc1ccccc1", "proton_affinity_kj_per_mol": 875}
{"substituent": "benzyl", "molecule": "NC(C(=O)O)C(=O)OCCc1ccccc1", "product": "NC(C(=O)O)C(=[OH+])OCCc1ccccc1", "proton_affinity_kj_per_mol": 887}